**Bond lengths and angles (computed, gas phase, atoms numbered as in the SMILES, hydrogens last)**

Cc1nnn(CN(C)c2cccnn2)c1CO:

bond	length (Å)
C1-C2	1.489
C2:N3	1.363
N3:N4	1.300
N4:N5	1.347
N5-C6	1.449
C6-N7	1.440
N7-C8	1.451
N7-C9	1.365
C9:C10	1.415
C10:C11	1.368
C11:C12	1.400
C12:N13	1.321
N13:N14	1.334
N5:C15	1.358
C15-C16	1.495
C16-O17	1.411
C15:C2	1.377
N14:C9	1.340

angle	value (degrees)
C1-C2-N3	121.5
C1-C2-C15	129.9
N3-C2-C15	108.6
C2-N3-N4	109.1
N3-N4-N5	107.6
N4-N5-C6	117.9
N4-N5-C15	110.9
C6-N5-C15	131.2
N5-C6-N7	113.3
C6-N7-C8	117.4
C6-N7-C9	121.9
C8-N7-C9	120.7
N7-C9-C10	120.9
N7-C9-N14	117.8

CO[C@H]1C(=O)N[C@H]1S(C)(=O)=O:

bond	length (Å)
C1-O2	1.426
O2-C3	1.378
C3-C4	1.548
C4=O5	1.195
C4-N6	1.378
N6-C7	1.445
C7-S8	1.793
S8-C9	1.763
S8=O10	1.435
S8=O11	1.434
C7-C3	1.571

angle	value (degrees)
C1-O2-C3	112.9
O2-C3-C4	116.0
O2-C3-C7	120.6
C4-C3-C7	84.9
C3-C4-O5	136.2
C3-C4-N6	90.6
O5-C4-N6	133.2
C4-N6-C7	96.4
N6-C7-S8	113.9
N6-C7-C3	87.3
S8-C7-C3	118.5
C7-S8-C9	105.8
C7-S8-O10	105.7
C7-S8-O11	106.9

CO[C@H]1C(=O)N[C@@H]1S(C)(=O)=O:

bond	length (Å)
C1-O2	1.424
O2-C3	1.389
C3-C4	1.554
C4=O5	1.197
C4-N6	1.375
N6-C7	1.446
C7-S8	1.793
S8-C9	1.764
S8=O10	1.434
S8=O11	1.433
C7-C3	1.544

angle	value (degrees)
C1-O2-C3	111.4
O2-C3-C4	117.3
O2-C3-C7	112.7
C4-C3-C7	85.0
C3-C4-O5	136.2
C3-C4-N6	90.6
O5-C4-N6	133.2
C4-N6-C7	95.8
N6-C7-S8	111.6
N6-C7-C3	88.4
S8-C7-C3	116.4
C7-S8-C9	102.5
C7-S8-O10	106.6
C7-S8-O11	108.5

Cc1cn(C(=O)O[C@H]2CC[C@@H]3CCNCN[C@]3(NN)C2)cn1:

bond	length (Å)
C1-C2	1.487
C2:C3	1.360
C3:N4	1.390
N4-C5	1.396
C5=O6	1.201
C5-O7	1.330
O7-C8	1.454
C8-C9	1.513
C9-C10	1.524
C10-C11	1.527
C11-C12	1.532
C12-C13	1.530
C13-N14	1.463
N14-C15	1.440
C15-N16	1.467
N16-C17	1.449
C17-N18	1.477
N18-N19	1.428
C17-C20	1.538
N4:C21	1.374
C21:N22	1.300
N22:C2	1.392
C20-C8	1.512
C17-C11	1.542

angle	value (degrees)
C1-C2-C3	129.0
C1-C2-N22	120.8
C3-C2-N22	110.2
C2-C3-N4	105.7
C3-N4-C5	129.2
C3-N4-C21	106.5
C5-N4-C21	124.3
N4-C5-O6	122.9
N4-C5-O7	110.3
O6-C5-O7	126.8
C5-O7-C8	115.3
O7-C8-C9	110.6
O7-C8-C20	105.8
C9-C8-C20	111.3